# Geometry, calculated (gas phase, Å, at the energy minimum)

## N#C/C=C\C(N)=O, C4H4N2O

11
C4H4N2O
H -1.180 -0.989 -0.421
C 0.932 0.767 -0.859
C 0.766 0.638 0.465
N -0.515 -0.435 -2.635
H 1.427 1.190 1.118
H 1.712 1.408 -1.242
H -1.765 -1.461 1.139
N -1.124 -0.928 0.579
C 0.138 0.106 -1.845
O -0.170 -0.122 2.459
C -0.220 -0.174 1.242

Rotational constants (GHz): 6.151, 1.841, 1.417

## N#C/C=C/C1CC1, C6H7N

14
C6H7N
C -0.617 0.797 -0.005
C -0.058 -0.125 0.999
H -1.607 1.188 0.197
H -0.190 0.199 2.023
C -0.206 -1.616 0.781
H 1.616 -0.893 -0.249
N -1.144 2.718 -2.868
C -0.645 2.020 -2.089
C -0.010 1.159 -1.142
H 0.986 0.821 -1.391
H 1.828 -1.144 1.538
H -0.448 -2.226 1.637
H -0.651 -1.926 -0.152
C 1.147 -0.972 0.720

Rotational constants (GHz): 10.608, 1.189, 1.159

## N#C/C=C\C=[N+]=[N-], C4H3N3

10
C4H3N3
C 0.516 0.364 -0.307
H -0.948 -0.362 1.206
C 0.214 -0.430 -1.358
N 0.559 1.837 2.731
C -0.144 0.311 0.957
N 0.232 1.128 1.909
H 1.310 1.090 -0.421
H 0.747 -0.344 -2.290
C -0.819 -1.405 -1.269
N -1.667 -2.189 -1.158

Rotational constants (GHz): 9.634, 1.277, 1.128

## N#C/C=C/N, C3H4N2

9
C3H4N2
C -0.833 -0.065 0.105
N 1.366 -0.678 -0.668
H 2.340 -0.549 -0.473
H 1.085 -1.633 -0.800
H 0.897 1.120 0.243
H -1.287 -0.999 -0.192
N -2.374 1.713 1.165
C 0.481 0.172 -0.067
C -1.675 0.920 0.686

Rotational constants (GHz): 42.004, 2.383, 2.258

## N#C/C=C/c1ccncc1, C8H6N2

16
C8H6N2
N -1.397 1.708 1.934
C -0.141 -0.096 0.176
C -0.562 2.125 0.976
C 0.482 -1.079 -0.711
H -2.280 0.066 2.797
H -0.402 3.193 0.921
C 1.298 -0.794 -1.737
C 1.862 -1.824 -2.547
C 0.082 1.280 0.087
H 0.746 1.699 -0.655
H 1.565 0.220 -2.000
C -1.010 -0.536 1.173
N 2.330 -2.648 -3.215
C -1.605 0.394 2.018
H 0.253 -2.118 -0.508
H -1.221 -1.590 1.290

Rotational constants (GHz): 5.428, 0.607, 0.546

## N#C/C=C\c1ccncc1, C8H6N2

16
C8H6N2
C -0.946 -0.592 2.252
H -1.374 -1.865 0.692
H 0.375 -0.809 -3.463
C -0.351 0.563 2.841
H -1.515 -1.209 2.932
C 0.420 -0.341 -2.489
C -0.226 -0.919 -1.405
N 0.115 1.490 3.359
C -0.159 -0.305 -0.152
H 0.675 1.426 0.860
C 1.180 1.379 -1.212
N 1.119 0.793 -2.412
H -0.777 -1.841 -1.534
C -0.855 -0.953 0.960
H 1.749 2.297 -1.162
C 0.571 0.884 -0.067

Rotational constants (GHz): 3.214, 0.881, 0.691